Conformers, computed (isolated molecules, atoms numbered as in the SMILES, hydrogens last, machine-learned potential, ±0.1 kcal/mol)

CC(=O)NC#CCc1ccco1:

conformer: shape, ΔE (kcal/mol)
1: C1-C2-N4-C5 0°; C6-C7-C8-C9 118°, 0.00
2: C1-C2-N4-C5 -2°; C6-C7-C8-C9 -119°, 0.02
3: C1-C2-N4-C5 -1°; C6-C7-C8-C9 -117°, 0.03
4: C1-C2-N4-C5 -1°; C6-C7-C8-C9 117°, 0.11
5: C1-C2-N4-C5 -1°; C6-C7-C8-C9 114°, 0.19

CC(=O)NC#CCc1cccs1:

1: C1-C2-N4-C5 0°; C6-C7-C8-C9 130°, 0.00
2: C1-C2-N4-C5 1°; C6-C7-C8-C9 131°, 0.06
3: C1-C2-N4-C5 -1°; C6-C7-C8-C9 156°, 0.13
4: C1-C2-N4-C5 1°; C6-C7-C8-C9 146°, 0.18
5: C1-C2-N4-C5 -1°; C6-C7-C8-C9 -148°, 0.20

CC(=O)NCC#CC#N:

1: C1-C2-N4-C5 -173°; C2-N4-C5-C6 95°, 0.00
2: C1-C2-N4-C5 176°; C2-N4-C5-C6 166°, 0.35
3: C1-C2-N4-C5 16°; C2-N4-C5-C6 74°, 2.99
4: C1-C2-N4-C5 12°; C2-N4-C5-C6 -151°, 4.27

CC(=O)NCC#CC1CC1:

1: C1-C2-N4-C5 -179°; C2-N4-C5-C6 -177°, 0.00
2: C1-C2-N4-C5 -179°; C2-N4-C5-C6 169°, 0.05
3: C1-C2-N4-C5 178°; C2-N4-C5-C6 -168°, 0.07

CC(=O)NCC#CF:

1: C1-C2-N4-C5 -180°; C2-N4-C5-C6 180°, 0.00
2: C1-C2-N4-C5 178°; C2-N4-C5-C6 -173°, 0.02
3: C1-C2-N4-C5 -175°; C2-N4-C5-C6 116°, 0.15
4: C1-C2-N4-C5 17°; C2-N4-C5-C6 75°, 2.41
5: C1-C2-N4-C5 -9°; C2-N4-C5-C6 172°, 3.46

CC(=O)NCC#COC(F)(F)F:

1: C1-C2-N4-C5 180°; C2-N4-C5-C6 172°; C7-O8-C9-F10 61°, 0.00
2: C1-C2-N4-C5 178°; C2-N4-C5-C6 177°; C7-O8-C9-F10 -179°, 0.00
3: C1-C2-N4-C5 179°; C2-N4-C5-C6 165°; C7-O8-C9-F10 61°, 0.06
4: C1-C2-N4-C5 -174°; C2-N4-C5-C6 122°; C7-O8-C9-F10 -180°, 0.18